Reaction enthalpies from bond strengths, computed (gas phase, 298.15 K, bond dissociation enthalpies in kJ/mol, ±3 kJ/mol):

CC(=O)Nc1ccc(Cc2ccccc2)nn1 + C (methane) -> Cc1ccc(Cc2ccccc2)nn1 + CC(N)=O (acetamide)
Broken: C-N in CC(=O)Nc1ccc(Cc2ccccc2)nn1 468.1, C-H in C (methane) 438.0
Formed: C-C in Cc1ccc(Cc2ccccc2)nn1 424.9, N-H in CC(N)=O (acetamide) 466.9
ΔH = 906.1 - 891.8 = 14.3 kJ/mol